# Enthalpies of isomers, computed (gas phase, 298.15 K)

## C8H17N3 (±0.2 kcal/mol)

| isomer | enthalpy above the lowest of these (kcal/mol) |
| --- | --- |
| CN[C@@]12CCC[C@@]1(N)CCN2 | 13.7 |
| CN[C@@]12CCC[C@]1(N)CCN2 | 0.0 |

## C6H6O3 (±0.4 kcal/mol)

| isomer | enthalpy above the lowest of these (kcal/mol) |
| --- | --- |
| C#CCOC(=O)CC=O | 51.9 |
| O[C@@H]1O[C@@H]1c1ccco1 | 45.0 |
| C=CC(=O)C(=O)C(C)=O | 34.5 |
| C#CCC(=O)OC(C)=O | 34.3 |
| O=CC=C=CCC(=O)O | 33.4 |
| O=COCc1ccco1 | 20.2 |
| Cc1cocc1C(=O)O | 2.2 |
| Cc1cc(C(=O)O)co1 | 0.0 |

## C6H11NO4 (±0.5 kcal/mol)

| isomer | enthalpy above the lowest of these (kcal/mol) |
| --- | --- |
| CO[C@@H]1CCC[C@H]([N+](=O)[O-])O1 | 93.0 |
| O=[N+]([O-])[C@@H]1CCC[C@@H](CO)O1 | 87.7 |
| COCN[C@@H](C(=O)O)[C@@H]1CO1 | 55.7 |
| O=C(O)[C@@H](NCCO)[C@H]1CO1 | 49.6 |
| CO[C@@H](N)C(=O)OCC(C)=O | 32.5 |
| CO[C@@H](NCC(C)=O)C(=O)O | 28.9 |
| CC(=O)COC(=O)[C@@H](N)CO | 22.7 |
| CC(=O)CN[C@@H](CO)C(=O)O | 19.0 |
| CC(=O)OCOC(=O)[C@@H](C)N | 10.0 |
| CCOC(=O)[C@@H](N)OC(C)=O | 8.7 |
| CC[C@@H](N)C(=O)OCC(=O)O | 7.2 |
| CCN[C@@H](CC(=O)O)C(=O)O | 0.0 |